Enthalpies of homolysis (computed, isolated molecules, 298.15 K, ±2 kJ/mol)

CSCc1ccccn1:

| bond | radicals formed | enthalpy of homolysis (kJ/mol) |
| --- | --- | --- |
| C-H | CSCc1cc[c]cn1 + hydrogen atom, [H] | 475 |
| C-H | CSCc1[c]cccn1 + hydrogen atom, [H] | 474 |
| C-H | CSCc1c[c]ccn1 + hydrogen atom, [H] | 469 |
| C-H | CSCc1ccc[c]n1 + hydrogen atom, [H] | 450 |
| C-H | [CH2]SCc1ccccn1 + hydrogen atom, [H] | 394 |
| C-C | [CH2]SC + [c]1ccccn1 | 386 |
| C-H | CS[CH]c1ccccn1 + hydrogen atom, [H] | 352 |
| C-S | methyl radical, [CH3] + [S]Cc1ccccn1 | 314 |
| C-S | C[S] + [CH2]c1ccccn1 | 263 |

CSCc1ccoc1:

| bond | radicals formed | enthalpy of homolysis (kJ/mol) |
| --- | --- | --- |
| C-H | CSCc1[c]coc1 + hydrogen atom, [H] | 504 |
| C-H | CSCc1[c]occ1 + hydrogen atom, [H] | 502 |
| C-H | CSCc1c[c]oc1 + hydrogen atom, [H] | 501 |
| C-C | [CH2]SC + [c]1ccoc1 | 430 |
| C-H | [CH2]SCc1ccoc1 + hydrogen atom, [H] | 394 |
| C-H | CS[CH]c1ccoc1 + hydrogen atom, [H] | 358 |
| C-S | methyl radical, [CH3] + [S]Cc1ccoc1 | 315 |
| C-S | C[S] + [CH2]c1ccoc1 | 261 |